**Computed conformers (isolated molecules, atoms numbered as in the SMILES, hydrogens last, ±0.1 kcal/mol)**

**CO[C@@H](N)Cc1ccc(Cl)cc1**

conformer: shape | relative energy (kcal/mol)
- 1: C1-O2-C3-N4 66°; O2-C3-N4-H17 -66°; O2-C3-C5-C6 -69°; C3-C5-C6-C7 -96° | 0.00
- 2: C1-O2-C3-N4 74°; O2-C3-N4-H17 54°; O2-C3-C5-C6 65°; C3-C5-C6-C7 -85° | 0.58
- 3: C1-O2-C3-N4 161°; O2-C3-N4-H17 -55°; O2-C3-C5-C6 -67°; C3-C5-C6-C7 80° | 0.67
- 4: C1-O2-C3-N4 66°; O2-C3-N4-H17 74°; O2-C3-C5-C6 178°; C3-C5-C6-C7 102° | 1.48
- 5: C1-O2-C3-N4 158°; O2-C3-N4-H17 -61°; O2-C3-C5-C6 162°; C3-C5-C6-C7 72° | 1.70

**CN(/C=C/c1ccc(C#N)cc1)CO**

- 1: C1-N2-C3-C4 -153°; C3-C4-C5-C6 -163°; C1-N2-C13-O14 71°; N2-C13-O14-H26 62° | 0.00
- 2: C1-N2-C3-C4 7°; C3-C4-C5-C6 -15°; C1-N2-C13-O14 68°; N2-C13-O14-H26 -171° | 0.29
- 3: C1-N2-C3-C4 -146°; C3-C4-C5-C6 22°; C1-N2-C13-O14 73°; N2-C13-O14-H26 -172° | 1.74

**CN(/C=C\c1ccc(C#N)cc1)CO**

- 1: C1-N2-C3-C4 -171°; C3-C4-C5-C6 -158°; C1-N2-C13-O14 -64°; N2-C13-O14-H26 -75° | 0.00
- 2: C1-N2-C3-C4 -12°; C3-C4-C5-C6 -44°; C1-N2-C13-O14 75°; N2-C13-O14-H26 68° | 0.08
- 3: C1-N2-C3-C4 56°; C3-C4-C5-C6 23°; C1-N2-C13-O14 -165°; N2-C13-O14-H26 56° | 0.77
- 4: C1-N2-C3-C4 35°; C3-C4-C5-C6 36°; C1-N2-C13-O14 69°; N2-C13-O14-H26 -171° | 1.26
- 5: C1-N2-C3-C4 163°; C3-C4-C5-C6 144°; C1-N2-C13-O14 -66°; N2-C13-O14-H26 169° | 2.52